**Effects of one substituent (calculated, isolated molecules, 298.15 K, machine-learned potential, ±0.02 eV)**

Addition of hydrogen cyanide to the carbonyl group with C#N

substituent: molecule; product; reaction enthalpy (eV)
cyano: CCCC(=O)CC#N; CCCC(O)(C#N)CC#N; -0.461
fluoro: CCCC(=O)CF; CCCC(O)(C#N)CF; -0.525
amino: CCCC(=O)CN; CCCC(O)(C#N)CN; -0.618
hydroxymethyl: CCCC(=O)CCO; CCCC(O)(C#N)CCO; -0.438
methylsulfonyl: CCCC(=O)CS(C)(=O)=O; CCCC(O)(C#N)CS(C)(=O)=O; -0.410

Bond dissociation enthalpy

substituent: molecule; product; bond dissociation enthalpy (eV)
methoxy: COCOC(=O)NCC(=O)O; COC[O] + O=[C]NCC(=O)O; 4.149
amino: NCOC(=O)NCC(=O)O; NC[O] + O=[C]NCC(=O)O; 4.216
aminomethyl: NCCOC(=O)NCC(=O)O; NCC[O] + O=[C]NCC(=O)O; 4.314
tert-butyl: CC(C)(C)COC(=O)NCC(=O)O; CC(C)(C)C[O] + O=[C]NCC(=O)O; 4.300
benzyl: O=C(O)CNC(=O)OCCc1ccccc1; O=[C]NCC(=O)O + [O]CCc1ccccc1; 4.369

substituent: molecule; product; bond dissociation enthalpy (eV)
nitro: O=[N+]([O-])c1cocn1; O=[N+]([O-])c1co[c]n1 + [H]; 5.227
H: c1cocn1; [c]1ncco1 + [H]; 5.167
methoxy: COc1cocn1; COc1co[c]n1 + [H]; 5.155
acetamido: CC(=O)Nc1cocn1; CC(=O)Nc1co[c]n1 + [H]; 5.174
fluoro: Fc1cocn1; Fc1co[c]n1 + [H]; 5.190